Heats of reaction (calculated, gas phase, 298.15 K, from a machine-learned potential, ±3 kJ/mol)

reaction: heat of reaction (kJ/mol); Gibbs energy of reaction (kJ/mol)
N#Cc1ccncc1F + methane, C -> hydrogen cyanide, C#N + Cc1ccncc1F: 13; 9
N#Cc1ccncc1F + chlorine, ClCl -> N#Cc1cc(Cl)ncc1F + hydrogen chloride, Cl: -119; -117
N#Cc1ccncc1F + chlorine, ClCl -> N#Cc1ccnc(Cl)c1F + hydrogen chloride, Cl: -116; -114
N#Cc1ccncc1F + nitric acid, O[N+](=O)[O-] -> N#Cc1ccnc([N+](=O)[O-])c1F + water, O: -85; -80
N#Cc1ccncc1F + nitric acid, O[N+](=O)[O-] -> N#Cc1cc([N+](=O)[O-])ncc1F + water, O: -106; -100
N#Cc1ccncc1F + water, O -> NC(=O)c1ccncc1F: -89; -41
N#Cc1cnccc1N + nitric acid, O[N+](=O)[O-] -> N#Cc1c(N)ccnc1[N+](=O)[O-] + water, O: -99; -95
N#Cc1cnccc1N + water, O -> NC(=O)c1cnccc1N: -83; -34
N#Cc1cnccc1N + chlorine, ClCl -> N#Cc1cncc(Cl)c1N + hydrogen chloride, Cl: -121; -119
N#Cc1cnccc1N + methane, C -> hydrogen cyanide, C#N + Cc1cnccc1N: 41; 40
N#Cc1cnccc1N + chlorine, ClCl -> N#Cc1cnc(Cl)cc1N + hydrogen chloride, Cl: -127; -125
N#Cc1cnccc1N + nitric acid, O[N+](=O)[O-] -> N#Cc1cnc([N+](=O)[O-])cc1N + water, O: -115; -110
N#Cc1cnccc1O + nitric acid, O[N+](=O)[O-] -> N#Cc1c(O)ccnc1[N+](=O)[O-] + water, O: -96; -90
N#Cc1cnccc1O + chlorine, ClCl -> N#Cc1c(O)ccnc1Cl + hydrogen chloride, Cl: -121; -119
N#Cc1cnccc1O + methane, C -> hydrogen cyanide, C#N + Cc1cnccc1O: 35; 32
N#Cc1cnccc1O + chlorine, ClCl -> N#Cc1cnc(Cl)cc1O + hydrogen chloride, Cl: -124; -122
N#Cc1cnccc1O + nitric acid, O[N+](=O)[O-] -> N#Cc1cnc([N+](=O)[O-])cc1O + water, O: -108; -103
N#Cc1cnccc1O + water, O -> NC(=O)c1cnccc1O: -102; -54